Calculated electron affinities of radicals (gas phase, 298.15 K, from a machine-learned potential, ±0.02 eV):

radical: anion, electron affinity (eV)
CC(C)c1cc([NH])n[nH]1: CC(C)c1cc([NH-])n[nH]1, 1.222
CC(C)C1=CC(N)=N[N]1: CC(C)c1cc(N)n[n-]1, 2.179